Bonds broken and formed, calculated (isolated molecules, 298.15 K, bond dissociation enthalpies in kcal/mol, ±0.6 kcal/mol)

C=CC(OC=C[N+](=O)[O-])c1ccccc1 + hydrogen fluoride (F) -> C=CC(F)OC=C[N+](=O)[O-] + benzene (c1ccccc1); broken C-C in C=CC(OC=C[N+](=O)[O-])c1ccccc1 87.4, F-H in hydrogen fluoride (F) 136.3; formed C-F in C=CC(F)OC=C[N+](=O)[O-] 101.7, C-H in benzene (c1ccccc1) 112.6; ΔH 223.7 - 214.3 = 9.4 kcal/mol